## Computed conformers of CC(=O)[C@H]1CCC[C@@H]1OP(=O)(O)O (isolated molecules, atoms numbered as in the SMILES, hydrogens last, ±0.1 kcal/mol)

{"conformer": "1", "shape": "C1-C2-C4-C5 61°; C7-C8-O9-P10 -179°; C8-O9-P10-O11 73°; O9-P10-O12-H25 -134°; O9-P10-O13-H26 80°; hydrogen bond O13-H···O3 1.88 Å", "relative_energy_kcal_per_mol": 0.00}
{"conformer": "2", "shape": "C1-C2-C4-C5 58°; C7-C8-O9-P10 107°; C8-O9-P10-O11 -58°; O9-P10-O12-H25 111°; O9-P10-O13-H26 -1°; hydrogen bond O13-H···O3 1.78 Å", "relative_energy_kcal_per_mol": 0.78}
{"conformer": "3", "shape": "C1-C2-C4-C5 -47°; C7-C8-O9-P10 170°; C8-O9-P10-O11 -33°; O9-P10-O12-H25 94°; O9-P10-O13-H26 -79°; hydrogen bond O13-H···O3 1.83 Å", "relative_energy_kcal_per_mol": 1.17}
{"conformer": "4", "shape": "C1-C2-C4-C5 -46°; C7-C8-O9-P10 168°; C8-O9-P10-O11 -28°; O9-P10-O12-H25 -78°; O9-P10-O13-H26 -95°; hydrogen bond O12-H···O3 1.84 Å", "relative_energy_kcal_per_mol": 1.61}
{"conformer": "5", "shape": "C1-C2-C4-C5 45°; C7-C8-O9-P10 112°; C8-O9-P10-O11 179°; O9-P10-O12-H25 20°; O9-P10-O13-H26 -109°; hydrogen bond O12-H···O3 1.77 Å", "relative_energy_kcal_per_mol": 1.71}